Conformers (calculated, isolated molecules, atoms numbered as in the SMILES, hydrogens last, machine-learned potential, ±0.4 kJ/mol)

CN(c1ccccc1)[C@@H]1CS[C@]2(S(C)(=O)=O)CCSCC[C@@H]12

conformer,shape,ΔE (kJ/mol)
1,C1-N2-C3-C4 -169°; C1-N2-C9-C10 65°; S11-C12-S13-C14 -52°,0.0
2,C1-N2-C3-C4 174°; C1-N2-C9-C10 48°; S11-C12-S13-C14 -57°,0.6
3,C1-N2-C3-C4 168°; C1-N2-C9-C10 65°; S11-C12-S13-C14 -58°,1.4
4,C1-N2-C3-C4 8°; C1-N2-C9-C10 75°; S11-C12-S13-C14 60°,4.6
5,C1-N2-C3-C4 -161°; C1-N2-C9-C10 63°; S11-C12-S13-C14 -47°,7.6

CN(c1ccccc1)[C@@H]1N[C@@](C)(NN)C[C@H](P(C)C)[C@@H]1C(N)=O

conformer,shape,ΔE (kJ/mol)
1,C1-N2-C3-C4 -179°; C1-N2-C9-N10 35°; N10-C11-N13-N14 -44°; C11-N13-N14-H38 -93°; C15-C16-P17-C18 -36°; N2 on C9 equatorial; C12 on C11 equatorial; N13 on C11 axial; P17 on C16 equatorial; C21 on C20 axial; hydrogen bond N10-H···O23 2.18 Å; hydrogen bond N14-H···N10 2.24 Å,0.0
2,C1-N2-C3-C4 176°; C1-N2-C9-N10 27°; N10-C11-N13-N14 -173°; C11-N13-N14-H38 88°; C15-C16-P17-C18 -33°; N2 on C9 equatorial; C12 on C11 equatorial; N13 on C11 axial; P17 on C16 equatorial; C21 on C20 axial; hydrogen bond N10-H···O23 2.22 Å,1.9
3,C1-N2-C3-C4 79°; C1-N2-C9-N10 -51°; N10-C11-N13-N14 -43°; C11-N13-N14-H38 -95°; C15-C16-P17-C18 -174°; N2 on C9 equatorial; C12 on C11 equatorial; N13 on C11 axial; P17 on C16 equatorial; C21 on C20 axial; hydrogen bond N10-H···O23 2.26 Å; hydrogen bond N14-H···N10 2.22 Å,3.9
4,C1-N2-C3-C4 75°; C1-N2-C9-N10 178°; N10-C11-N13-N14 -63°; C11-N13-N14-H38 -90°; C15-C16-P17-C18 97°; N2 on C9 equatorial; C12 on C11 equatorial; N13 on C11 axial; P17 on C16 equatorial; C21 on C20 axial,13.9
5,C1-N2-C3-C4 169°; C1-N2-C9-N10 43°; N10-C11-N13-N14 -179°; C11-N13-N14-H38 85°; C15-C16-P17-C18 77°; N2 on C9 equatorial; C12 on C11 equatorial; N13 on C11 axial; P17 on C16 equatorial; C21 on C20 axial; hydrogen bond N22-H···N10 2.13 Å,15.9

CN(c1ccccc1)[C@@H]1N[C@@](C)(NN)C[C@H](P(C)C)[C@H]1C(N)=O

conformer,shape,ΔE (kJ/mol)
1,C1-N2-C3-C4 -4°; C1-N2-C9-N10 58°; N10-C11-N13-N14 -62°; C11-N13-N14-H38 -92°; C15-C16-P17-C18 163°; N2 on C9 equatorial; C12 on C11 equatorial; N13 on C11 axial; P17 on C16 equatorial; C21 on C20 equatorial,0.0
2,C1-N2-C3-C4 -7°; C1-N2-C9-N10 50°; N10-C11-N13-N14 -174°; C11-N13-N14-H38 91°; C15-C16-P17-C18 157°; N2 on C9 equatorial; C12 on C11 equatorial; N13 on C11 axial; P17 on C16 equatorial; C21 on C20 equatorial,6.7
3,C1-N2-C3-C4 -9°; C1-N2-C9-N10 50°; N10-C11-N13-N14 -54°; C11-N13-N14-H38 75°; C15-C16-P17-C18 58°; N2 on C9 equatorial; C12 on C11 equatorial; N13 on C11 axial; P17 on C16 equatorial; C21 on C20 equatorial,8.8
4,C1-N2-C3-C4 171°; C1-N2-C9-N10 50°; N10-C11-N13-N14 -60°; C11-N13-N14-H38 -33°; C15-C16-P17-C18 170°; N2 on C9 equatorial; C12 on C11 equatorial; N13 on C11 axial; P17 on C16 equatorial; C21 on C20 equatorial,13.9
5,C1-N2-C3-C4 171°; C1-N2-C9-N10 -134°; N10-C11-N13-N14 -61°; C11-N13-N14-H38 -90°; C15-C16-P17-C18 39°; N2 on C9 equatorial; C12 on C11 equatorial; N13 on C11 axial; P17 on C16 equatorial; C21 on C20 equatorial,17.2